## Calculated bond lengths and angles of Nc1nonc1Cc1nc2ncc3c(c2o1)CCCC3 (isolated molecules, atoms numbered as in the SMILES, hydrogens last)

bond: length (Å)
N1-C2: 1.373
C2:N3: 1.305
N3:O4: 1.384
O4:N5: 1.361
N5:C6: 1.300
C6-C7: 1.493
C7-C8: 1.491
C8:N9: 1.290
N9:C10: 1.396
C10:N11: 1.327
N11:C12: 1.333
C12:C13: 1.407
C13:C14: 1.398
C14:C15: 1.383
C15:O16: 1.370
C14-C17: 1.502
C17-C18: 1.524
C18-C19: 1.524
C19-C20: 1.524
C6:C2: 1.431
O16:C8: 1.365
C15:C10: 1.387
C20-C13: 1.509
N1-H21: 1.007
N1-H22: 1.013
C7-H23: 1.087
C7-H24: 1.091
C12-H25: 1.084
C17-H26: 1.091
C17-H27: 1.094
C18-H28: 1.089
C18-H29: 1.093
C19-H30: 1.090
C19-H31: 1.093
C20-H32: 1.091
C20-H33: 1.094

angle: value (degrees)
N1-C2-N3: 124.7
N1-C2-C6: 126.6
N3-C2-C6: 108.6
C2-N3-O4: 105.4
N3-O4-N5: 111.0
O4-N5-C6: 106.3
N5-C6-C7: 122.0
N5-C6-C2: 108.6
C7-C6-C2: 129.3
C6-C7-C8: 111.9
C7-C8-N9: 127.0
C7-C8-O16: 117.1
N9-C8-O16: 116.0
C8-N9-C10: 104.1